**Bond lengths and angles (calculated, isolated molecules, atoms numbered as in the SMILES, hydrogens last)**

**C=CCC(=O)NO**

bond: length (Å)
C1=C2: 1.331
C2-C3: 1.500
C3-C4: 1.507
C4=O5: 1.222
C4-N6: 1.359
N6-O7: 1.395

angle: value (degrees)
C1-C2-C3: 123.6
C2-C3-C4: 110.3
C3-C4-O5: 124.1
C3-C4-N6: 115.7
O5-C4-N6: 120.2
C4-N6-O7: 114.9

**C[C@H]1CN[C@]2(S(C)(=O)=O)[C@H](CCO[C@@H]2/C=C\c2ccccc2)C1**

bond: length (Å)
C1-C2: 1.526
C2-C3: 1.525
C3-N4: 1.470
N4-C5: 1.433
C5-S6: 1.892
S6-C7: 1.774
S6=O8: 1.443
S6=O9: 1.441
C5-C10: 1.534
C10-C11: 1.520
C11-C12: 1.519
C12-O13: 1.424
O13-C14: 1.430
C14-C15: 1.504
C15=C16: 1.341
C16-C17: 1.471
C17:C18: 1.399
C18:C19: 1.391
C19:C20: 1.390
C20:C21: 1.391
C21:C22: 1.388
C10-C23: 1.524
C23-C2: 1.533
C14-C5: 1.541
C22:C17: 1.400

angle: value (degrees)
C1-C2-C3: 111.5
C1-C2-C23: 112.5
C3-C2-C23: 109.4
C2-C3-N4: 110.7
C3-N4-C5: 115.3
N4-C5-S6: 106.2
N4-C5-C10: 109.2
N4-C5-C14: 110.5
S6-C5-C10: 114.9
S6-C5-C14: 106.2
C10-C5-C14: 109.7
C5-S6-C7: 112.7
C5-S6-O8: 103.3
C5-S6-O9: 109.7

**C[C@H]1CN[C@]2(S(C)(=O)=O)[C@@H](CCO[C@H]2/C=C/c2ccccc2)C1**

bond: length (Å)
C1-C2: 1.521
C2-C3: 1.532
C3-N4: 1.465
N4-C5: 1.449
C5-S6: 1.862
S6-C7: 1.767
S6=O8: 1.443
S6=O9: 1.440
C5-C10: 1.543
C10-C11: 1.528
C11-C12: 1.515
C12-O13: 1.420
O13-C14: 1.410
C14-C15: 1.495
C15=C16: 1.336
C16-C17: 1.468
C17:C18: 1.397
C18:C19: 1.390
C19:C20: 1.390
C20:C21: 1.392
C21:C22: 1.388
C10-C23: 1.529
C23-C2: 1.537
C14-C5: 1.550
C22:C17: 1.399

angle: value (degrees)
C1-C2-C3: 111.6
C1-C2-C23: 110.7
C3-C2-C23: 109.2
C2-C3-N4: 108.8
C3-N4-C5: 114.5
N4-C5-S6: 105.8
N4-C5-C10: 109.8
N4-C5-C14: 107.9
S6-C5-C10: 110.2
S6-C5-C14: 112.0
C10-C5-C14: 110.9
C5-S6-C7: 110.7
C5-S6-O8: 105.3
C5-S6-O9: 107.7